A relaxed molecule: calculated positions (bohr); atoms in the order of the SMILES, hydrogens last

**C=C[C@H](Br)O/C=C\CN**

C1: at (1.194, -3.752, 4.340)
C2: at (2.504, -1.614, 4.541)
C3: at (2.601, 0.343, 2.534)
Br4: at (1.349, 3.589, 4.023)
O5: at (1.164, -0.329, 0.480)
C6: at (1.507, 1.139, -1.636)
C7: at (-0.211, 1.210, -3.467)
C8: at (-2.730, -0.086, -3.397)
N9: at (-4.895, 1.636, -3.504)
H10: at (0.099, -4.169, 2.672)
H11: at (1.201, -5.112, 5.860)
H12: at (3.591, -1.182, 6.216)
H13: at (4.525, 0.842, 1.998)
H14: at (3.272, 2.175, -1.703)
H15: at (0.240, 2.360, -5.099)
H16: at (-2.892, -1.389, -4.985)
H17: at (-2.886, -1.205, -1.681)
H18: at (-4.779, 2.891, -2.067)
H19: at (-4.844, 2.658, -5.119)

Bonds of each atom but hydrogen, with their lengths:
C1: C2 2.515, H10 2.038, H11 2.040
C2: C1 2.515, C3 2.805, H12 2.043
C3: C2 2.805, Br4 3.784, O5 2.595, H13 2.059
Br4: C3 3.784
O5: C3 2.595, C6 2.598
C6: O5 2.598, C7 2.512, H14 2.048
C7: C6 2.512, C8 2.834, H15 2.047
C8: C7 2.834, N9 2.768, H16 2.061, H17 2.055
N9: C8 2.768, H18 1.911, H19 1.912